Bond dissociation enthalpy by substituent, computed (isolated molecules, 298.15 K, from a machine-learned potential, ±0.6 kcal/mol)

substituent: molecule, product, bond dissociation enthalpy (kcal/mol)
- H: O=C(NCc1ccccc1)c1ccccc1, O=C(N[CH]c1ccccc1)c1ccccc1 + [H], 82.0
- ethyl: CCC(NC(=O)c1ccccc1)c1ccccc1, CC[C](NC(=O)c1ccccc1)c1ccccc1 + [H], 85.1
- ethynyl: C#CC(NC(=O)c1ccccc1)c1ccccc1, C#C[C](NC(=O)c1ccccc1)c1ccccc1 + [H], 78.8
- amino: NC(NC(=O)c1ccccc1)c1ccccc1, N[C](NC(=O)c1ccccc1)c1ccccc1 + [H], 79.6
- bromo: O=C(NC(Br)c1ccccc1)c1ccccc1, O=C(N[C](Br)c1ccccc1)c1ccccc1 + [H], 88.7
- formyl: O=CC(NC(=O)c1ccccc1)c1ccccc1, O=C[C](NC(=O)c1ccccc1)c1ccccc1 + [H], 78.2
- aminomethyl: NCC(NC(=O)c1ccccc1)c1ccccc1, NC[C](NC(=O)c1ccccc1)c1ccccc1 + [H], 87.4
- fluoro: O=C(NC(F)c1ccccc1)c1ccccc1, O=C(N[C](F)c1ccccc1)c1ccccc1 + [H], 91.3
- methoxy: COC(NC(=O)c1ccccc1)c1ccccc1, CO[C](NC(=O)c1ccccc1)c1ccccc1 + [H], 87.7
- methyl: CC(NC(=O)c1ccccc1)c1ccccc1, C[C](NC(=O)c1ccccc1)c1ccccc1 + [H], 84.4
- mercapto: O=C(NC(S)c1ccccc1)c1ccccc1, O=C(N[C](S)c1ccccc1)c1ccccc1 + [H], 83.2
- hydroxymethyl: O=C(NC(CO)c1ccccc1)c1ccccc1, O=C(N[C](CO)c1ccccc1)c1ccccc1 + [H], 84.0
- methylthio: CSC(NC(=O)c1ccccc1)c1ccccc1, CS[C](NC(=O)c1ccccc1)c1ccccc1 + [H], 84.3
- chloro: O=C(NC(Cl)c1ccccc1)c1ccccc1, O=C(N[C](Cl)c1ccccc1)c1ccccc1 + [H], 87.0
- cyano: N#CC(NC(=O)c1ccccc1)c1ccccc1, N#C[C](NC(=O)c1ccccc1)c1ccccc1 + [H], 81.3
- vinyl: C=CC(NC(=O)c1ccccc1)c1ccccc1, C=C[C](NC(=O)c1ccccc1)c1ccccc1 + [H], 77.8
- hydroxy: O=C(NC(O)c1ccccc1)c1ccccc1, O=C(N[C](O)c1ccccc1)c1ccccc1 + [H], 81.0